Geometry of N#C[C@@]12CCNC[C@@H]1[C@@H](S)[C@@]2(O)CCc1ccccn1, C15H19N3OS, computed (isolated molecules, Å, at the energy minimum):

Rotational constants (GHz): 0.633, 0.218, 0.197

39
N#C[C@@]12CCNC[C@@H]1[C@@H](S)[C@@]2(O)CCc1ccccn1 C15H19N3OS
N 1.5982 -3.7837 -0.9595
H 3.2944 2.7185 1.0855
H -1.9644 -4.1289 -0.4888
N -2.8417 -2.4979 0.5697
C -0.0262 3.7923 -0.4027
H -0.9699 4.0536 -0.8634
H 2.2761 -1.0715 -0.8666
C 0.5195 4.5849 0.5959
C -1.4731 -2.2323 -1.4038
H -1.3988 -3.4935 1.7735
C -1.7407 -2.4784 1.5208
H -1.6866 0.0220 0.2948
C -0.6810 -0.2193 0.6334
C 1.7373 4.2019 1.1463
H 3.4048 1.0381 -0.6303
C 2.3411 1.0456 -0.8680
H 1.9384 -0.3785 0.7111
C -2.4353 -3.1505 -0.6713
H 2.1989 4.7910 1.9259
H -0.6684 1.9853 1.5557
H -3.3189 -3.3154 -1.2859
C 0.7945 -2.9669 -0.7917
C 1.7385 -0.2710 -0.3566
H 0.3224 -1.8974 1.5515
H -1.9761 -1.2924 -1.6122
C -0.5672 -1.7178 0.9446
C 1.7296 2.3049 -0.3229
C 2.3497 3.0503 0.6790
H -2.0665 -1.9949 2.4429
H -0.0485 1.1294 -1.6949
S -0.2388 0.8137 2.0390
H -3.6305 -2.9805 0.9760
N 0.5588 2.6796 -0.8565
C 0.2377 -0.4431 -0.6209
C -0.2203 -1.9482 -0.5549
H 2.2493 1.0676 -1.9536
H -1.1703 -2.6587 -2.3590
O -0.1718 0.1667 -1.8080
H 0.0059 5.4755 0.9258